Molecules relaxed and distorted, computed positions (Å). Atoms in the order of the SMILES, hydrogens last

**O=C(O)C/C=C(\Oc1ccccc1)C1CC1**

283.2 kJ/mol higher:
Positions:
O1 -1.754 2.022 3.735
C2 -0.744 2.348 2.983
O3 -0.033 3.493 2.983
C4 -0.287 1.536 1.716
C5 -1.124 0.305 1.564
C6 -1.145 -0.248 0.287
O7 -0.581 0.343 -0.842
C8 0.748 0.083 -1.027
C9 1.330 0.796 -2.039
C10 2.690 0.636 -2.319
C11 3.469 -0.133 -1.493
C12 2.888 -0.795 -0.454
C13 1.545 -0.809 -0.177
C14 -2.139 -1.481 -0.038
C15 -2.875 -1.554 -1.249
C16 -1.611 -2.397 -1.065
H17 -0.491 3.910 3.800
H18 0.749 1.239 2.032
H19 -0.165 2.059 0.865
H20 -1.675 -0.089 2.330
H21 0.712 1.409 -2.686
H22 3.157 1.132 -3.202
H23 4.517 -0.298 -1.674
H24 3.427 -1.512 0.201
H25 1.025 -1.261 0.633
H26 -2.622 -1.846 0.905
H27 -2.652 -0.683 -2.035
H28 -3.743 -1.918 -1.272
H29 -0.783 -2.146 -1.521
H30 -1.885 -3.429 -0.838

Relaxed:
Positions:
O1 -1.685 2.020 3.644
C2 -0.788 2.318 2.900
O3 -0.106 3.476 3.011
C4 -0.257 1.483 1.766
C5 -1.101 0.280 1.503
C6 -1.230 -0.282 0.302
O7 -0.610 0.274 -0.809
C8 0.738 0.078 -0.976
C9 1.319 0.761 -2.042
C10 2.674 0.610 -2.296
C11 3.455 -0.219 -1.494
C12 2.863 -0.897 -0.437
C13 1.503 -0.754 -0.168
C14 -2.066 -1.455 0.000
C15 -2.802 -1.526 -1.315
C16 -1.638 -2.433 -1.067
H17 -0.488 3.942 3.766
H18 0.768 1.208 2.035
H19 -0.169 2.111 0.880
H20 -1.638 -0.153 2.336
H21 0.697 1.398 -2.654
H22 3.121 1.142 -3.124
H23 4.510 -0.335 -1.693
H24 3.458 -1.546 0.191
H25 1.046 -1.285 0.654
H26 -2.574 -1.864 0.861
H27 -2.652 -0.707 -2.001
H28 -3.795 -1.947 -1.298
H29 -0.721 -2.220 -1.594
H30 -1.831 -3.478 -0.880

**O=C(O)C[C@@H]1CC(=O)NC1=O**

Relaxed:
Positions:
O1 -1.781 -0.549 -0.422
C2 -1.368 -1.179 0.517
O3 -2.109 -2.087 1.173
C4 0.014 -1.064 1.097
C5 0.850 -0.009 0.395
C6 0.325 1.429 0.422
C7 0.418 1.917 -1.012
O8 0.178 3.018 -1.431
N9 0.835 0.845 -1.786
C10 1.005 -0.330 -1.088
O11 1.261 -1.406 -1.565
H12 -2.967 -2.114 0.732
H13 0.489 -2.042 1.001
H14 -0.073 -0.856 2.164
H15 1.858 -0.048 0.812
H16 -0.721 1.489 0.717
H17 0.899 2.093 1.065
H18 0.884 0.892 -2.790

54.4 kJ/mol higher:
Positions:
O1 -1.781 -0.549 -0.422
C2 -1.368 -1.179 0.517
O3 -2.109 -2.087 1.173
C4 0.004 -1.039 1.225
C5 0.850 -0.009 0.395
C6 0.325 1.429 0.422
C7 0.418 1.917 -1.012
O8 0.178 3.018 -1.431
N9 0.835 0.845 -1.786
C10 1.005 -0.330 -1.088
O11 1.261 -1.406 -1.565
H12 -2.967 -2.114 0.732
H13 0.489 -2.042 1.001
H14 -0.073 -0.856 2.164
H15 1.858 -0.048 0.812
H16 -0.721 1.489 0.717
H17 0.899 2.093 1.065
H18 0.884 0.892 -2.790

**FC/C=C/c1cccc(Cc2ccccc2)c1**

14.6 kJ/mol higher:
Positions:
F1 0.436 -4.195 4.297
C2 0.272 -2.884 4.743
C3 0.351 -1.943 3.596
C4 -0.671 -1.154 3.246
C5 -0.693 -0.184 2.146
C6 -1.775 0.690 2.037
C7 -1.831 1.622 1.005
C8 -0.812 1.685 0.067
C9 0.280 0.816 0.152
C10 1.387 0.885 -0.873
C11 0.883 0.768 -2.290
C12 0.218 -0.387 -2.705
C13 -0.253 -0.505 -4.005
C14 -0.074 0.537 -4.911
C15 0.582 1.692 -4.507
C16 1.058 1.805 -3.203
C17 0.327 -0.108 1.187
H18 -0.697 -2.821 5.238
H19 1.063 -2.702 5.470
H20 1.289 -1.921 3.056
H21 -1.585 -1.214 3.829
H22 -2.574 0.637 2.764
H23 -2.675 2.294 0.932
H24 -0.860 2.341 -0.681
H25 1.925 1.830 -0.764
H26 2.106 0.089 -0.671
H27 0.067 -1.195 -1.999
H28 -0.765 -1.407 -4.311
H29 -0.441 0.446 -5.923
H30 0.726 2.507 -5.204
H31 1.570 2.706 -2.892
H32 1.166 -0.789 1.240

Relaxed:
Positions:
F1 0.436 -4.195 4.297
C2 0.272 -2.884 4.743
C3 0.351 -1.943 3.596
C4 -0.671 -1.154 3.246
C5 -0.693 -0.184 2.146
C6 -1.775 0.690 2.037
C7 -1.831 1.622 1.005
C8 -0.812 1.685 0.067
C9 0.280 0.816 0.152
C10 1.387 0.885 -0.873
C11 0.883 0.768 -2.290
C12 0.218 -0.387 -2.705
C13 -0.253 -0.505 -4.005
C14 -0.074 0.537 -4.911
C15 0.582 1.692 -4.507
C16 1.058 1.805 -3.203
C17 0.327 -0.108 1.187
H18 -0.697 -2.821 5.238
H19 1.063 -2.702 5.470
H20 1.289 -1.921 3.056
H21 -1.585 -1.214 3.829
H22 -2.574 0.637 2.764
H23 -2.675 2.294 0.932
H24 -0.864 2.398 -0.746
H25 1.925 1.830 -0.764
H26 2.106 0.089 -0.671
H27 0.067 -1.195 -1.999
H28 -0.765 -1.407 -4.311
H29 -0.441 0.446 -5.923
H30 0.726 2.507 -5.204
H31 1.570 2.706 -2.892
H32 1.166 -0.789 1.240

**FCc1ccc(C2CCC2)s1**

153.0 kJ/mol higher:
Positions:
F1 0.626 -0.424 4.491
C2 -0.635 -0.793 3.839
C3 -0.727 -0.255 2.499
C4 -1.274 0.913 1.944
C5 -1.010 0.919 0.621
C6 -0.307 -0.153 -0.009
C7 -0.013 -0.424 -1.365
C8 1.575 -0.559 -1.749
C9 1.232 0.208 -3.019
C10 -0.016 0.750 -2.397
S11 0.050 -1.304 1.249
H12 -1.333 -0.083 4.432
H13 -0.912 -1.790 4.044
H14 -1.774 1.600 2.453
H15 -1.348 1.698 -0.031
H16 -0.503 -1.279 -1.817
H17 1.927 -1.594 -1.823
H18 2.121 -0.003 -1.119
H19 0.940 -0.558 -3.856
H20 1.997 0.868 -3.404
H21 0.154 1.739 -1.935
H22 -0.983 0.829 -3.004

Relaxed:
Positions:
F1 0.623 -0.507 4.473
C2 -0.637 -0.714 3.914
C3 -0.659 -0.319 2.484
C4 -1.213 0.807 1.943
C5 -1.033 0.892 0.536
C6 -0.343 -0.172 0.020
C7 0.041 -0.426 -1.395
C8 1.538 -0.576 -1.767
C9 1.223 0.160 -3.087
C10 -0.038 0.738 -2.407
S11 0.086 -1.282 1.266
H12 -1.348 -0.106 4.472
H13 -0.873 -1.767 4.053
H14 -1.726 1.548 2.538
H15 -1.397 1.704 -0.074
H16 -0.509 -1.284 -1.788
H17 1.950 -1.581 -1.819
H18 2.153 0.035 -1.108
H19 0.957 -0.541 -3.876
H20 1.961 0.861 -3.466
H21 0.188 1.685 -1.915
H22 -0.947 0.843 -2.995

**CC(C)[C@@H]1NC(=O)[C@H]1c1ccc(N)cc1**

Relaxed:
Positions:
C1 -1.927 3.225 1.067
C2 -1.363 1.847 1.390
C3 0.005 1.957 2.050
C4 -1.259 1.004 0.136
N5 -2.533 0.668 -0.515
C6 -2.347 -0.687 -0.480
O7 -2.974 -1.607 -0.932
C8 -1.031 -0.529 0.315
C9 0.201 -1.134 -0.275
C10 0.398 -1.165 -1.657
C11 1.560 -1.685 -2.204
C12 2.565 -2.199 -1.381
N13 3.760 -2.671 -1.929
C14 2.374 -2.177 -0.001
C15 1.205 -1.653 0.539
H16 -2.916 3.154 0.613
H17 -1.269 3.753 0.374
H18 -2.018 3.829 1.968
H19 -2.052 1.335 2.069
H20 -0.055 2.538 2.970
H21 0.711 2.455 1.384
H22 0.414 0.976 2.294
H23 -0.537 1.441 -0.560
H24 -3.196 1.221 -1.031
H25 -1.159 -0.832 1.354
H26 -0.376 -0.793 -2.318
H27 1.691 -1.701 -3.279
H28 4.240 -3.341 -1.351
H29 3.674 -3.007 -2.874
H30 3.141 -2.571 0.653
H31 1.073 -1.651 1.613

680.8 kJ/mol higher:
Positions:
C1 -1.990 3.150 1.127
C2 -1.282 1.745 1.465
C3 0.052 1.887 2.029
C4 -1.119 0.928 0.132
N5 -2.511 0.625 -0.370
C6 -2.329 -0.675 -0.478
O7 -2.915 -1.637 -0.842
C8 -0.997 -0.430 0.344
C9 0.221 -1.136 -0.265
C10 0.348 -1.276 -1.502
C11 1.523 -1.664 -2.199
C12 2.512 -2.190 -1.358
N13 3.722 -2.547 -1.994
C14 2.453 -2.097 0.039
C15 1.279 -1.641 0.537
H16 -2.867 3.058 0.641
H17 -1.197 3.805 0.372
H18 -1.993 3.819 2.030
H19 -2.100 1.405 2.072
H20 -0.048 2.593 2.886
H21 0.834 2.518 1.456
H22 0.373 0.841 2.348
H23 -0.428 1.544 -0.723
H24 -3.201 1.277 -1.090
H25 -1.053 -0.751 1.448
H26 -0.365 -0.744 -2.394
H27 1.660 -1.580 -3.247
H28 4.333 -3.366 -1.314
H29 3.548 -3.044 -2.899
H30 3.005 -2.513 0.563
H31 0.912 -1.654 1.434

**c1ccc(Oc2ccn[nH]2)cc1**

227.3 kJ/mol higher:
Positions:
C1 1.739 -2.335 1.102
C2 2.369 -1.152 1.060
C3 1.764 0.019 0.815
C4 0.507 -0.034 0.823
O5 -0.196 1.333 0.721
C6 -0.868 1.487 -0.477
C7 -1.160 0.677 -1.582
C8 -1.937 1.561 -2.347
N9 -2.314 2.630 -1.753
N10 -1.737 2.581 -0.510
C11 -0.245 -1.076 0.996
C12 0.292 -2.308 1.230
H13 2.193 -3.357 1.239
H14 3.563 -1.223 0.918
H15 2.348 0.962 0.715
H16 -0.604 -0.242 -1.844
H17 -2.410 1.352 -3.402
H18 -1.752 3.282 0.109
H19 -1.343 -1.000 1.012
H20 -0.245 -3.238 1.369

Relaxed:
Positions:
C1 1.712 -2.370 1.137
C2 2.457 -1.210 0.959
C3 1.818 0.014 0.790
C4 0.434 0.056 0.806
O5 -0.181 1.296 0.685
C6 -0.915 1.469 -0.436
C7 -1.083 0.746 -1.594
C8 -1.970 1.546 -2.349
N9 -2.319 2.658 -1.720
N10 -1.659 2.586 -0.540
C11 -0.328 -1.088 0.990
C12 0.321 -2.306 1.153
H13 2.211 -3.319 1.266
H14 3.537 -1.255 0.949
H15 2.374 0.929 0.647
H16 -0.638 -0.198 -1.849
H17 -2.364 1.348 -3.331
H18 -1.742 3.322 0.136
H19 -1.405 -1.018 1.002
H20 -0.261 -3.205 1.296